# Electron affinities of radicals (calculated, isolated molecules, 298.15 K, machine-learned potential, ±2 kJ/mol)

radical,anion,electron affinity (kJ/mol)
[CH2]C(=O)C=CCOCC=C,C=CCOCC=CC([CH2-])=O,199.5
C=CCOC([O])C=C,C=CCOC([O-])C=C,252.8
C=CCOCC=CC([NH])=O,C=CCOCC=CC([NH-])=O,283.3